Vibrations (calculated, gas phase, harmonic):

CCc1ncc(Cl)c2cnnc(/N=C\c3nc(CCO)cs3)c12, C15H14ClN5OS:

Vibrational wavenumbers, cm⁻¹: 22, 24, 28, 47, 64, 80, 96, 102, 130, 163, 172, 189, 205, 215, 222, 263, 274, 318, 328, 333, 369, 393, 430, 448, 461, 469, 506, 522, 537, 556, 571, 582, 595, 623, 670, 684, 697, 713, 739, 762, 794, 813, 830, 856, 876, 890, 905, 929, 932, 942, 943, 970, 1018, 1026, 1052, 1076, 1088, 1097, 1110, 1137, 1148, 1174, 1215, 1227, 1228, 1252, 1278, 1299, 1333, 1354, 1357, 1359, 1366, 1390, 1394, 1408, 1427, 1436, 1459, 1470, 1478, 1487, 1493, 1507, 1513, 1519, 1556, 1564, 1604, 1627, 1686, 3004, 3043, 3044, 3083, 3097, 3103, 3119, 3128, 3130, 3145, 3195, 3208, 3256, 3723
Zero-point energy: 728.4 kJ/mol
Entropy at 298.15 K (vibrations below 60 cm^-1 counted as 60): 622.0 J/(mol K)
Rotational constants (GHz): 0.344, 0.182, 0.144

CCc1ncc(N(N)C(C)=O)c(Cl)c1Cl, C9H11Cl2N3O:

Vibrational wavenumbers, cm⁻¹: 34, 53, 64, 72, 81, 127, 137, 148, 161, 208, 210, 220, 268, 292, 306, 334, 367, 409, 431, 497, 507, 546, 552, 603, 630, 667, 707, 786, 796, 805, 882, 949, 969, 994, 1010, 1053, 1064, 1086, 1090, 1134, 1197, 1235, 1271, 1301, 1345, 1353, 1358, 1374, 1399, 1411, 1412, 1477, 1484, 1492, 1494, 1508, 1516, 1569, 1615, 1697, 1752, 3044, 3054, 3071, 3114, 3127, 3129, 3134, 3174, 3179, 3459, 3538
Zero-point energy: 517.6 kJ/mol
Entropy at 298.15 K (vibrations below 60 cm^-1 counted as 60): 534.8 J/(mol K)
Rotational constants (GHz): 0.874, 0.324, 0.274

CCc1ncc(N)c(SC)c1CNC1CCCCC1, C15H25N3S:

Vibrational wavenumbers, cm⁻¹: 24, 38, 57, 59, 69, 83, 111, 128, 134, 175, 178, 207, 222, 240, 270, 278, 312, 331, 349, 362, 376, 395, 412, 433, 442, 461, 492, 506, 517, 538, 568, 632, 651, 699, 721, 750, 783, 784, 796, 802, 808, 847, 861, 903, 906, 912, 940, 950, 984, 987, 997, 1012, 1019, 1052, 1065, 1077, 1081, 1090, 1102, 1126, 1133, 1162, 1176, 1181, 1212, 1244, 1272, 1283, 1287, 1294, 1298, 1308, 1339, 1341, 1349, 1354, 1364, 1366, 1372, 1386, 1388, 1395, 1410, 1411, 1436, 1474, 1477, 1486, 1491, 1491, 1493, 1496, 1498, 1500, 1503, 1509, 1512, 1518, 1596, 1607, 1648, 2926, 3014, 3015, 3019, 3023, 3030, 3035, 3050, 3060, 3063, 3069, 3074, 3075, 3076, 3082, 3103, 3115, 3121, 3127, 3142, 3148, 3151, 3516, 3523, 3643
Zero-point energy: 1019.0 kJ/mol
Entropy at 298.15 K (vibrations below 60 cm^-1 counted as 60): 603.4 J/(mol K)
Rotational constants (GHz): 0.469, 0.228, 0.192

CCc1ncc(NC(=O)Nc2ccccc2)s1, C12H13N3OS:

Vibrational wavenumbers, cm⁻¹: 14, 20, 33, 49, 76, 79, 121, 134, 207, 214, 256, 300, 342, 364, 392, 402, 415, 440, 456, 484, 531, 554, 619, 626, 645, 665, 682, 710, 739, 750, 771, 794, 821, 824, 855, 879, 932, 976, 990, 1008, 1017, 1031, 1049, 1055, 1090, 1100, 1174, 1189, 1196, 1211, 1250, 1282, 1300, 1306, 1320, 1347, 1361, 1371, 1411, 1441, 1487, 1501, 1504, 1506, 1516, 1538, 1552, 1611, 1636, 1653, 1758, 3043, 3053, 3097, 3122, 3134, 3184, 3187, 3196, 3203, 3211, 3214, 3619, 3635
Zero-point energy: 621.0 kJ/mol
Entropy at 298.15 K (vibrations below 60 cm^-1 counted as 60): 538.0 J/(mol K)
Rotational constants (GHz): 1.218, 0.180, 0.164